Effects of one substituent, calculated (gas phase, 298.15 K, machine-learned potential, ±0.6 kcal/mol)

Bond dissociation enthalpy:

{"substituent": "tert-butyl", "molecule": "CC(C)(C)COC(=O)c1ccccc1", "product": "CC(C)(C)CO[C]=O + [c]1ccccc1", "bond_dissociation_enthalpy_kcal_per_mol": 107.5}
{"substituent": "carboxy", "molecule": "O=C(O)COC(=O)c1ccccc1", "product": "O=[C]OCC(=O)O + [c]1ccccc1", "bond_dissociation_enthalpy_kcal_per_mol": 109.2}
{"substituent": "cyclopropyl", "molecule": "O=C(OCC1CC1)c1ccccc1", "product": "O=[C]OCC1CC1 + [c]1ccccc1", "bond_dissociation_enthalpy_kcal_per_mol": 107.2}
{"substituent": "cyano", "molecule": "N#CCOC(=O)c1ccccc1", "product": "N#CCO[C]=O + [c]1ccccc1", "bond_dissociation_enthalpy_kcal_per_mol": 109.9}
{"substituent": "fluoro", "molecule": "O=C(OCF)c1ccccc1", "product": "O=[C]OCF + [c]1ccccc1", "bond_dissociation_enthalpy_kcal_per_mol": 107.7}

{"substituent": "isopropyl", "molecule": "CC(C)CC(N)Cc1ccccc1", "product": "CC(C)C[CH]Cc1ccccc1 + [NH2]", "bond_dissociation_enthalpy_kcal_per_mol": 86.5}
{"substituent": "ethyl", "molecule": "CCCC(N)Cc1ccccc1", "product": "CCC[CH]Cc1ccccc1 + [NH2]", "bond_dissociation_enthalpy_kcal_per_mol": 87.3}
{"substituent": "carbamoyl", "molecule": "NC(=O)CC(N)Cc1ccccc1", "product": "NC(=O)C[CH]Cc1ccccc1 + [NH2]", "bond_dissociation_enthalpy_kcal_per_mol": 88.2}
{"substituent": "trifluoromethyl", "molecule": "NC(Cc1ccccc1)CC(F)(F)F", "product": "[NH2] + FC(F)(F)C[CH]Cc1ccccc1", "bond_dissociation_enthalpy_kcal_per_mol": 86.9}
{"substituent": "bromo", "molecule": "NC(CBr)Cc1ccccc1", "product": "[NH2] + BrC[CH]Cc1ccccc1", "bond_dissociation_enthalpy_kcal_per_mol": 84.0}

Hydrolysis of the C(=O)-N bond with O:

{"substituent": "hydroxymethyl", "molecule": "NC(CO)C(=O)NCCl", "product": "NC(CO)C(=O)O + NCCl", "reaction_enthalpy_kcal_per_mol": 3.9}
{"substituent": "acetyl", "molecule": "CC(=O)C(N)C(=O)NCCl", "product": "CC(=O)C(N)C(=O)O + NCCl", "reaction_enthalpy_kcal_per_mol": 4.0}
{"substituent": "chloro", "molecule": "NC(Cl)C(=O)NCCl", "product": "NC(Cl)C(=O)O + NCCl", "reaction_enthalpy_kcal_per_mol": 2.9}
{"substituent": "fluoro", "molecule": "NC(F)C(=O)NCCl", "product": "NC(F)C(=O)O + NCCl", "reaction_enthalpy_kcal_per_mol": 3.3}
{"substituent": "ethynyl", "molecule": "C#CC(N)C(=O)NCCl", "product": "C#CC(N)C(=O)O + NCCl", "reaction_enthalpy_kcal_per_mol": 4.4}